Proton affinities of C=C(C)c1ccncn1 (computed, isolated molecules, 298.15 K, from a machine-learned potential, ±0.5 kcal/mol)

ion formed	atom	proton affinity (kcal/mol)
C=C(C)c1cc[nH+]cn1	N	220.0
C=C(C)c1ccnc[nH+]1	N	218.5